## Conformers, calculated (isolated molecules, atoms numbered as in the SMILES, hydrogens last, from a machine-learned potential, ±0.1 kcal/mol)

### C=CCS(=O)(=O)NCC(C)=O

conformer	shape	ΔE (kcal/mol)
1	C1-C2-C3-S4 126°; C2-C3-S4-O5 172°; C3-S4-N7-C8 69°; S4-N7-C8-C9 -106°; N7-C8-C9-C10 174°	0.00
2	C1-C2-C3-S4 -113°; C2-C3-S4-O5 -51°; C3-S4-N7-C8 -101°; S4-N7-C8-C9 -138°; N7-C8-C9-C10 -178°	0.26
3	C1-C2-C3-S4 111°; C2-C3-S4-O5 179°; C3-S4-N7-C8 -92°; S4-N7-C8-C9 86°; N7-C8-C9-C10 -174°	0.48
4	C1-C2-C3-S4 -108°; C2-C3-S4-O5 -50°; C3-S4-N7-C8 74°; S4-N7-C8-C9 -154°; N7-C8-C9-C10 -169°	0.86
5	C1-C2-C3-S4 -114°; C2-C3-S4-O5 71°; C3-S4-N7-C8 -72°; S4-N7-C8-C9 97°; N7-C8-C9-C10 -179°	1.85

### C=CCS(=O)(=O)NCCO

conformer	shape	ΔE (kcal/mol)
1	C1-C2-C3-S4 -119°; C2-C3-S4-O5 -52°; C3-S4-N7-C8 53°; S4-N7-C8-C9 61°; N7-C8-C9-O10 -81°; hydrogen bond O10-H···O6 1.93 Å	0.00
2	C1-C2-C3-S4 -113°; C2-C3-S4-O5 -179°; C3-S4-N7-C8 155°; S4-N7-C8-C9 59°; N7-C8-C9-O10 47°; hydrogen bond O10-H···O5 2.25 Å	1.31
3	C1-C2-C3-S4 -124°; C2-C3-S4-O5 -55°; C3-S4-N7-C8 -118°; S4-N7-C8-C9 147°; N7-C8-C9-O10 -65°	1.35
4	C1-C2-C3-S4 -98°; C2-C3-S4-O5 -165°; C3-S4-N7-C8 -65°; S4-N7-C8-C9 -176°; N7-C8-C9-O10 -62°	1.60

### C=CCS(=O)(=O)NCCc1ccccc1

conformer	shape	ΔE (kcal/mol)
1	C1-C2-C3-S4 115°; C2-C3-S4-O5 49°; C3-S4-N7-C8 -108°; S4-N7-C8-C9 -80°; N7-C8-C9-C10 -58°	0.00
2	C1-C2-C3-S4 -109°; C2-C3-S4-O5 -174°; C3-S4-N7-C8 -105°; S4-N7-C8-C9 -80°; N7-C8-C9-C10 -57°	0.52
3	C1-C2-C3-S4 -112°; C2-C3-S4-O5 -177°; C3-S4-N7-C8 98°; S4-N7-C8-C9 -160°; N7-C8-C9-C10 63°	0.56
4	C1-C2-C3-S4 -111°; C2-C3-S4-O5 -53°; C3-S4-N7-C8 -102°; S4-N7-C8-C9 169°; N7-C8-C9-C10 61°	0.58
5	C1-C2-C3-S4 115°; C2-C3-S4-O5 -176°; C3-S4-N7-C8 -63°; S4-N7-C8-C9 -159°; N7-C8-C9-C10 -178°	1.04

### C=CCS(=O)(=O)NCNC(C)=O

conformer	shape	ΔE (kcal/mol)
1	C1-C2-C3-S4 -112°; C2-C3-S4-O5 -50°; C3-S4-N7-C8 -106°; S4-N7-C8-N9 -71°; N7-C8-N9-C10 -67°	0.00
2	C1-C2-C3-S4 103°; C2-C3-S4-O5 -62°; C3-S4-N7-C8 -108°; S4-N7-C8-N9 -70°; N7-C8-N9-C10 -68°	0.69
3	C1-C2-C3-S4 -102°; C2-C3-S4-O5 61°; C3-S4-N7-C8 -84°; S4-N7-C8-N9 66°; N7-C8-N9-C10 66°	2.00
4	C1-C2-C3-S4 114°; C2-C3-S4-O5 58°; C3-S4-N7-C8 83°; S4-N7-C8-N9 -70°; N7-C8-N9-C10 -62°	2.91
5	C1-C2-C3-S4 -113°; C2-C3-S4-O5 73°; C3-S4-N7-C8 -83°; S4-N7-C8-N9 71°; N7-C8-N9-C10 63°	2.93

### C=CCS(=O)(=O)NCOC

conformer	shape	ΔE (kcal/mol)
1	C1-C2-C3-S4 -106°; C2-C3-S4-O5 -49°; C3-S4-N7-C8 76°; S4-N7-C8-O9 -76°; N7-C8-O9-C10 178°	0.00
2	C1-C2-C3-S4 112°; C2-C3-S4-O5 -176°; C3-S4-N7-C8 -76°; S4-N7-C8-O9 -122°; N7-C8-O9-C10 69°	1.37
3	C1-C2-C3-S4 -113°; C2-C3-S4-O5 -61°; C3-S4-N7-C8 73°; S4-N7-C8-O9 -78°; N7-C8-O9-C10 180°	2.02
4	C1-C2-C3-S4 -125°; C2-C3-S4-O5 -164°; C3-S4-N7-C8 -62°; S4-N7-C8-O9 91°; N7-C8-O9-C10 -177°	2.63
5	C1-C2-C3-S4 -117°; C2-C3-S4-O5 -48°; C3-S4-N7-C8 -104°; S4-N7-C8-O9 165°; N7-C8-O9-C10 -71°	2.95

### C=CCS(=O)(=O)NC[N+](=O)[O-]

conformer	shape	ΔE (kcal/mol)
1	C1-C2-C3-S4 -91°; C2-C3-S4-O5 -166°; C3-S4-N7-C8 -93°; S4-N7-C8-N9 89°; N7-C8-N9-O10 -3°	0.00
2	C1-C2-C3-S4 -114°; C2-C3-S4-O5 -52°; C3-S4-N7-C8 77°; S4-N7-C8-N9 -90°; N7-C8-N9-O10 103°	0.00
3	C1-C2-C3-S4 -112°; C2-C3-S4-O5 -48°; C3-S4-N7-C8 -104°; S4-N7-C8-N9 -78°; N7-C8-N9-O10 -17°	0.47
4	C1-C2-C3-S4 -111°; C2-C3-S4-O5 73°; C3-S4-N7-C8 -82°; S4-N7-C8-N9 90°; N7-C8-N9-O10 -174°	0.72
5	C1-C2-C3-S4 -112°; C2-C3-S4-O5 70°; C3-S4-N7-C8 82°; S4-N7-C8-N9 -91°; N7-C8-N9-O10 174°	0.90